# Computed bond strengths (gas phase, 298.15 K, ±2 kJ/mol)

## CC(N)(O)Oc1ccccc1

bond,radicals formed,bond dissociation enthalpy (kJ/mol)
C-O,C[C](N)O + phenoxy radical ([O]c1ccccc1),291.3
C-C,methyl radical ([CH3]) + N[C](O)Oc1ccccc1,365.3
C-N,C[C](O)Oc1ccccc1 + amino radical ([NH2]),373.1
C-O,CC(N)([O])O + phenyl radical ([c]1ccccc1),410.0
C-O,C[C](N)Oc1ccccc1 + hydroxyl radical ([OH]),410.2
N-H,CC([NH])(O)Oc1ccccc1 + hydrogen atom ([H]),433.6
C-H,[CH2]C(N)(O)Oc1ccccc1 + hydrogen atom ([H]),435.5
O-H,CC(N)([O])Oc1ccccc1 + hydrogen atom ([H]),441.6
C-H,CC(N)(O)Oc1[c]cccc1 + hydrogen atom ([H]),466.7
C-H,CC(N)(O)Oc1c[c]ccc1 + hydrogen atom ([H]),470.4
C-H,CC(N)(O)Oc1cc[c]cc1 + hydrogen atom ([H]),474.6

## CC(N)(O)[N+](=O)[O-]

bond,radicals formed,bond dissociation enthalpy (kJ/mol)
C-N,C[C](N)O + O=[N+][O-],260.6
C-C,methyl radical ([CH3]) + N[C](O)[N+](=O)[O-],301.5
C-N,C[C](O)[N+](=O)[O-] + amino radical ([NH2]),333.8
C-O,C[C](N)[N+](=O)[O-] + hydroxyl radical ([OH]),357.1
C-H,[CH2]C(N)(O)[N+](=O)[O-] + hydrogen atom ([H]),437.1
N-H,CC([NH])(O)[N+](=O)[O-] + hydrogen atom ([H]),446.3
O-H,CC(N)([O])[N+](=O)[O-] + hydrogen atom ([H]),459.3

## CC(N)(O)[Si](C)(C)C

bond,radicals formed,bond dissociation enthalpy (kJ/mol)
C-C,methyl radical ([CH3]) + C[Si](C)(C)[C](N)O,335.2
C-Si,C[C](N)O + C[Si](C)C,335.3
C-N,C[C](O)[Si](C)(C)C + amino radical ([NH2]),342.7
C-O,C[C](N)[Si](C)(C)C + hydroxyl radical ([OH]),364.9
O-H,CC(N)([O])[Si](C)(C)C + hydrogen atom ([H]),389.4
C-Si,C[Si](C)C(C)(N)O + methyl radical ([CH3]),390.2
N-H,CC([NH])(O)[Si](C)(C)C + hydrogen atom ([H]),404.2
C-H,[CH2]C(N)(O)[Si](C)(C)C + hydrogen atom ([H]),416.9
C-H,[CH2][Si](C)(C)C(C)(N)O + hydrogen atom ([H]),423.8

## CC(N)(O)c1ccc(C(F)(F)F)cc1

bond,radicals formed,bond dissociation enthalpy (kJ/mol)
C-C,methyl radical ([CH3]) + N[C](O)c1ccc(C(F)(F)F)cc1,306.0
C-N,C[C](O)c1ccc(C(F)(F)F)cc1 + amino radical ([NH2]),318.5
C-O,C[C](N)c1ccc(C(F)(F)F)cc1 + hydroxyl radical ([OH]),343.6
C-C,C[C](N)O + FC(F)(F)c1cc[c]cc1,411.8
C-H,[CH2]C(N)(O)c1ccc(C(F)(F)F)cc1 + hydrogen atom ([H]),428.3
N-H,CC([NH])(O)c1ccc(C(F)(F)F)cc1 + hydrogen atom ([H]),429.8
O-H,CC(N)([O])c1ccc(C(F)(F)F)cc1 + hydrogen atom ([H]),440.1
C-C,CC(N)(O)c1cc[c]cc1 + F[C](F)F,462.0
C-H,CC(N)(O)c1[c]cc(C(F)(F)F)cc1 + hydrogen atom ([H]),472.6
C-H,CC(N)(O)c1c[c]c(C(F)(F)F)cc1 + hydrogen atom ([H]),476.7
C-F,CC(N)(O)c1ccc([C](F)F)cc1 + fluorine atom ([F]),497.4

## CC(N)(O)c1ccc(N)cc1

bond,radicals formed,bond dissociation enthalpy (kJ/mol)
C-C,methyl radical ([CH3]) + N[C](O)c1ccc(N)cc1,319.9
C-N,C[C](O)c1ccc(N)cc1 + amino radical ([NH2]),327.1
C-O,C[C](N)c1ccc(N)cc1 + hydroxyl radical ([OH]),355.9
N-H,CC(N)(O)c1ccc([NH])cc1 + hydrogen atom ([H]),379.8
C-C,C[C](N)O + Nc1cc[c]cc1,415.9
N-H,CC([NH])(O)c1ccc(N)cc1 + hydrogen atom ([H]),429.9
C-H,[CH2]C(N)(O)c1ccc(N)cc1 + hydrogen atom ([H]),430.9
C-N,CC(N)(O)c1cc[c]cc1 + amino radical ([NH2]),436.5
O-H,CC(N)([O])c1ccc(N)cc1 + hydrogen atom ([H]),441.6
C-H,CC(N)(O)c1[c]cc(N)cc1 + hydrogen atom ([H]),471.6
C-H,CC(N)(O)c1c[c]c(N)cc1 + hydrogen atom ([H]),472.7

## CC(N)(O)c1ccc([N+](=O)[O-])cc1

bond,radicals formed,bond dissociation enthalpy (kJ/mol)
C-C,methyl radical ([CH3]) + N[C](O)c1ccc([N+](=O)[O-])cc1,297.7
C-N,CC(N)(O)c1cc[c]cc1 + O=[N+][O-],309.4
C-N,C[C](O)c1ccc([N+](=O)[O-])cc1 + amino radical ([NH2]),313.6
C-O,C[C](N)c1ccc([N+](=O)[O-])cc1 + hydroxyl radical ([OH]),336.9
C-C,C[C](N)O + O=[N+]([O-])c1cc[c]cc1,414.9
C-H,[CH2]C(N)(O)c1ccc([N+](=O)[O-])cc1 + hydrogen atom ([H]),429.6
N-H,CC([NH])(O)c1ccc([N+](=O)[O-])cc1 + hydrogen atom ([H]),431.9
O-H,CC(N)([O])c1ccc([N+](=O)[O-])cc1 + hydrogen atom ([H]),442.1
C-H,CC(N)(O)c1[c]cc([N+](=O)[O-])cc1 + hydrogen atom ([H]),475.6
C-H,CC(N)(O)c1c[c]c([N+](=O)[O-])cc1 + hydrogen atom ([H]),482.5

## CC(N)(O)c1ccco1

bond,radicals formed,bond dissociation enthalpy (kJ/mol)
C-N,C[C](O)c1ccco1 + amino radical ([NH2]),307.3
C-C,methyl radical ([CH3]) + N[C](O)c1ccco1,311.8
C-O,C[C](N)c1ccco1 + hydroxyl radical ([OH]),336.4
N-H,CC([NH])(O)c1ccco1 + hydrogen atom ([H]),428.1
C-H,[CH2]C(N)(O)c1ccco1 + hydrogen atom ([H]),433.6
O-H,CC(N)([O])c1ccco1 + hydrogen atom ([H]),444.8
C-C,C[C](N)O + [c]1ccco1,446.8
C-H,CC(N)(O)c1c[c]co1 + hydrogen atom ([H]),501.1
C-H,CC(N)(O)c1cc[c]o1 + hydrogen atom ([H]),501.6
C-H,CC(N)(O)c1[c]cco1 + hydrogen atom ([H]),504.6

## CC(N)(O)c1cccs1

bond,radicals formed,bond dissociation enthalpy (kJ/mol)
C-C,methyl radical ([CH3]) + N[C](O)c1cccs1,310.6
C-N,C[C](O)c1cccs1 + amino radical ([NH2]),315.1
C-O,C[C](N)c1cccs1 + hydroxyl radical ([OH]),340.2
N-H,CC([NH])(O)c1cccs1 + hydrogen atom ([H]),432.1
C-H,[CH2]C(N)(O)c1cccs1 + hydrogen atom ([H]),432.4
C-C,C[C](N)O + [c]1cccs1,434.4
O-H,CC(N)([O])c1cccs1 + hydrogen atom ([H]),445.2
C-H,CC(N)(O)c1c[c]cs1 + hydrogen atom ([H]),482.1
C-H,CC(N)(O)c1[c]ccs1 + hydrogen atom ([H]),484.6
C-H,CC(N)(O)c1cc[c]s1 + hydrogen atom ([H]),490.9